Conformers, calculated (isolated molecules, atoms numbered as in the SMILES, hydrogens last, from a machine-learned potential, ±0.4 kJ/mol)

C=CCO/C=C\c1ccc(N)cc1

conformer: shape | relative energy (kJ/mol)
1: C1-C2-C3-O4 124°; C2-C3-O4-C5 -73°; C3-O4-C5-C6 168°; C5-C6-C7-C8 -176°; C9-C10-N11-H23 -27° | 0.00
2: C1-C2-C3-O4 -4°; C2-C3-O4-C5 173°; C3-O4-C5-C6 174°; C5-C6-C7-C8 175°; C9-C10-N11-H23 156° | 0.83
3: C1-C2-C3-O4 125°; C2-C3-O4-C5 172°; C3-O4-C5-C6 174°; C5-C6-C7-C8 180°; C9-C10-N11-H23 27° | 1.50
4: C1-C2-C3-O4 124°; C2-C3-O4-C5 169°; C3-O4-C5-C6 169°; C5-C6-C7-C8 0°; C9-C10-N11-H23 156° | 1.56
5: C1-C2-C3-O4 126°; C2-C3-O4-C5 179°; C3-O4-C5-C6 -177°; C5-C6-C7-C8 178°; C9-C10-N11-H23 -28° | 1.81

C=CCO/C=C/c1ccccc1

1: C1-C2-C3-O4 0°; C2-C3-O4-C5 178°; C3-O4-C5-C6 1°; C5-C6-C7-C8 23° | 0.00
2: C1-C2-C3-O4 1°; C2-C3-O4-C5 83°; C3-O4-C5-C6 -7°; C5-C6-C7-C8 156° | 1.93
3: C1-C2-C3-O4 123°; C2-C3-O4-C5 78°; C3-O4-C5-C6 1°; C5-C6-C7-C8 23° | 4.82
4: C1-C2-C3-O4 126°; C2-C3-O4-C5 -68°; C3-O4-C5-C6 -168°; C5-C6-C7-C8 23° | 5.34
5: C1-C2-C3-O4 -2°; C2-C3-O4-C5 173°; C3-O4-C5-C6 160°; C5-C6-C7-C8 -22° | 7.23

C=CCO/C=C/c1ccncc1

1: C1-C2-C3-O4 0°; C2-C3-O4-C5 -179°; C3-O4-C5-C6 -1°; C5-C6-C7-C8 162° | 0.00
2: C1-C2-C3-O4 -3°; C2-C3-O4-C5 -83°; C3-O4-C5-C6 7°; C5-C6-C7-C8 18° | 1.71
3: C1-C2-C3-O4 125°; C2-C3-O4-C5 80°; C3-O4-C5-C6 -1°; C5-C6-C7-C8 164° | 4.28
4: C1-C2-C3-O4 124°; C2-C3-O4-C5 -68°; C3-O4-C5-C6 -174°; C5-C6-C7-C8 13° | 4.39

C=CO[C@@H](C#N)C=C

1: C1-C2-O3-C4 -4°; C2-O3-C4-C5 73°; O3-C4-C7-C8 -125° | 0.00
2: C1-C2-O3-C4 -3°; C2-O3-C4-C5 72°; O3-C4-C7-C8 123° | 2.26
3: C1-C2-O3-C4 1°; C2-O3-C4-C5 160°; O3-C4-C7-C8 130° | 7.43
4: C1-C2-O3-C4 -171°; C2-O3-C4-C5 -55°; O3-C4-C7-C8 9° | 9.65
5: C1-C2-O3-C4 -5°; C2-O3-C4-C5 -55°; O3-C4-C7-C8 11° | 11.68

C=CO[C@@H](C=C)C(=O)O

1: C1-C2-O3-C4 1°; C2-O3-C4-C5 169°; O3-C4-C5-C6 0°; O3-C4-C7-O8 154°; C4-C7-O9-H17 -178° | 0.00
2: C1-C2-O3-C4 -10°; C2-O3-C4-C5 86°; O3-C4-C5-C6 -1°; O3-C4-C7-O8 179°; C4-C7-O9-H17 1° | 1.18

C=CO[C@@H](C=C)C(C)C

1: C1-C2-O3-C4 -8°; C2-O3-C4-C5 83°; O3-C4-C5-C6 4°; O3-C4-C7-C8 -59° | 0.00
2: C1-C2-O3-C4 -1°; C2-O3-C4-C5 75°; O3-C4-C5-C6 -141°; O3-C4-C7-C8 170° | 0.76
3: C1-C2-O3-C4 -176°; C2-O3-C4-C5 78°; O3-C4-C5-C6 4°; O3-C4-C7-C8 -59° | 2.69
4: C1-C2-O3-C4 175°; C2-O3-C4-C5 70°; O3-C4-C5-C6 -121°; O3-C4-C7-C8 -180° | 2.83
5: C1-C2-O3-C4 0°; C2-O3-C4-C5 156°; O3-C4-C5-C6 -134°; O3-C4-C7-C8 169° | 3.31